Reaction enthalpies from bond strengths, computed (gas phase, 298.15 K, bond dissociation enthalpies in kcal/mol, machine-learned potential, ±0.5 kcal/mol)

O=P(O)(O)OCCCF + hydrogen fluoride, F → FCCF + methyl phosphate, COP(=O)(O)O; broken C-C in O=P(O)(O)OCCCF 92.9, F-H in hydrogen fluoride, F 136.3; formed C-F in FCCF 112.1, C-H in methyl phosphate, COP(=O)(O)O 100.1; ΔH 229.2 - 212.2 = 17.0 kcal/mol